**Molecules in contact, calculated (isolated molecules, best geometry found, against the relaxed molecules far apart, machine-learned potential, ±0.004 eV)**

pair: energy gained on contact (eV)
C[P@@H][C@@H]1CO1 with c1cc[nH]c1: 0.305
CCCCO with c1ccccc1: 0.185
Nc1ccccc1 with O=CC=O: 0.282
C#CCC[SiH2]N with F: 0.434
CC[P@@H]C with S: 0.124
O with OO: 0.316